Geometry, computed (isolated molecules, Å, at the energy minimum)

**O=S(=O)(N[C@H]1CCC[C@@H]2NCC[C@@H]21)c1cnc[nH]1, C11H18N4O2S**

36
C11H18N4O2S
H -3.677 1.324 1.263
C 1.836 -1.585 0.466
H 2.033 -2.379 1.194
H -5.074 -0.466 0.102
H 3.765 -1.628 -0.464
H 1.026 -0.395 2.116
N -3.492 0.941 0.353
H 3.931 0.856 -0.836
N -0.300 1.538 0.925
C -0.263 -2.320 -0.329
H -2.046 0.677 -2.533
H 2.453 1.573 1.043
H 1.883 2.249 -0.486
H -1.385 -0.883 0.917
H 1.264 -1.599 -1.487
C 0.785 -0.644 1.078
C -2.646 0.626 -1.641
H 2.556 0.177 -1.670
H 0.020 2.047 1.738
N -3.725 -0.211 -1.525
C -0.482 -1.491 0.961
H -0.519 -3.365 -0.160
C -2.488 1.351 -0.489
C 3.154 -0.922 0.100
O -1.849 3.418 0.900
S -1.265 2.472 0.002
C -4.208 0.011 -0.322
O -0.608 2.880 -1.196
H -0.884 -1.961 -1.149
C 2.025 1.320 0.066
H -0.568 -2.151 1.824
C 0.674 0.652 0.277
N 1.167 -2.204 -0.683
H 3.691 -0.701 1.025
H 0.252 0.418 -0.705
C 2.965 0.377 -0.676

Rotational constants (GHz): 0.614, 0.321, 0.248

**O=S(=O)(NC1CCCCC1)[C@H]1CCC[C@@H](C(F)(F)F)C1, C13H22F3NO2S**

42
C13H22F3NO2S
S 0.276 -2.014 0.128
H 0.252 0.189 -1.509
H 2.261 -1.654 2.163
C -1.802 0.596 -1.967
C -0.634 -0.370 -1.814
H 1.414 0.502 1.032
H -1.030 1.616 -5.186
H -1.644 -1.997 -0.934
H -0.580 0.915 3.308
H 0.524 -1.742 -2.988
H 0.121 -0.604 -5.181
H -1.193 -1.705 -3.391
H -2.706 0.021 -2.197
H -0.773 -1.354 2.078
O -0.121 -3.367 0.371
H 1.089 -2.830 2.748
C -0.330 -1.081 -3.128
F -0.343 3.051 1.892
C 0.443 0.337 1.505
F 1.783 2.833 2.161
C 0.594 2.524 2.695
H -0.682 2.221 -2.814
H -2.393 2.265 -3.196
C 1.252 -1.048 3.970
C -1.538 1.597 -3.087
N -0.928 -1.313 -0.727
C -1.241 0.887 -4.403
C 1.277 -1.765 2.624
C -0.070 -0.077 -4.246
H -0.328 0.748 0.854
F 0.509 3.168 3.866
O 1.533 -1.711 -0.486
C 0.412 1.036 2.863
H 0.292 -1.230 4.461
H -1.980 1.108 -1.020
H 1.410 0.952 4.775
H 0.835 0.491 -4.012
H -2.127 0.328 -4.718
H 2.453 0.642 3.393
C 1.460 0.453 3.808
H 2.023 -1.460 4.620
C 0.231 -1.160 1.692

Rotational constants (GHz): 0.410, 0.201, 0.147

**O=S(=O)(NC1CCCCC1)[C@H]1CCCN1, C10H20N2O2S**

35
C10H20N2O2S
C 1.671 2.214 0.060
C 2.422 1.566 1.244
H -0.391 -0.050 1.828
N 0.535 -0.532 -0.617
C -2.479 -0.626 1.695
H -1.167 0.620 -0.409
H -3.593 -0.202 -0.817
H 2.375 2.231 -2.029
H -4.415 -1.425 1.170
H 0.870 -1.485 -0.675
N 3.512 1.007 -0.758
H -3.850 -1.888 -1.223
H -2.813 0.410 1.585
H 2.914 -0.469 0.672
H -1.431 -2.353 -0.957
H 2.995 2.320 1.779
C -3.232 -1.217 -0.626
O 0.048 1.045 -2.501
H 0.593 2.082 0.121
H 3.870 0.314 -1.401
C -1.022 -0.729 1.253
H 1.740 1.101 1.951
H -1.668 -1.052 -2.123
H -3.096 -2.575 1.035
H 1.863 3.283 0.013
C -3.376 -1.532 0.858
H 4.331 0.497 1.105
S 1.124 0.318 -1.894
O 1.933 -0.592 -2.653
H -2.563 -0.875 2.753
C 2.253 1.547 -1.188
H -0.655 -1.744 1.437
C -0.879 -0.418 -0.231
C 3.359 0.528 0.616
C -1.777 -1.319 -1.072

Rotational constants (GHz): 0.961, 0.358, 0.298